A relaxed molecule, calculated positions (Å). Atoms in the order of the SMILES, hydrogens last

## Fc1ccc(CSSCCc2ccccc2)cc1

atom	x (Å)	y (Å)	z (Å)
F1	-0.604	1.304	-3.152
C2	0.211	0.456	-2.500
C3	0.363	-0.830	-2.991
C4	1.192	-1.706	-2.305
C5	1.861	-1.302	-1.147
C6	2.672	-2.272	-0.353
S7	1.643	-3.362	0.705
S8	0.604	-2.043	1.842
C9	-0.931	-1.800	0.888
C10	-1.841	-0.815	1.627
C11	-1.463	0.627	1.423
C12	-2.108	1.387	0.447
C13	-1.763	2.716	0.228
C14	-0.756	3.305	0.984
C15	-0.101	2.557	1.957
C16	-0.456	1.230	2.177
C17	1.693	0.005	-0.694
C18	0.862	0.897	-1.365
H19	-0.163	-1.127	-3.887
H20	1.307	-2.722	-2.662
H21	3.212	-2.973	-0.992
H22	3.387	-1.761	0.286
H23	-0.679	-1.430	-0.104
H24	-1.411	-2.773	0.798
H25	-2.858	-0.968	1.261
H26	-1.851	-1.059	2.692
H27	-2.893	0.933	-0.146
H28	-2.278	3.287	-0.532
H29	-0.486	4.339	0.821
H30	0.680	3.009	2.553
H31	0.053	0.659	2.943
H32	2.196	0.326	0.208
H33	0.705	1.903	-1.006

Bonds of each atom but hydrogen, with their lengths:
F1: C2 1.345
C2: F1 1.345, C3 1.385, C18 1.381
C3: C2 1.385, C4 1.388, H19 1.081
C4: C3 1.388, C5 1.397, H20 1.083
C5: C4 1.397, C6 1.493, C17 1.393
C6: C5 1.493, S7 1.835, H21 1.091, H22 1.087
S7: C6 1.835, S8 2.028
S8: S7 2.028, C9 1.824
C9: S8 1.824, C10 1.531, H23 1.088, H24 1.089
C10: C9 1.531, C11 1.505, H25 1.092, H26 1.093
C11: C10 1.505, C12 1.395, C16 1.395
C12: C11 1.395, C13 1.390, H27 1.084
C13: C12 1.390, C14 1.390, H28 1.081
C14: C13 1.390, C15 1.391, H29 1.081
C15: C14 1.391, C16 1.391, H30 1.081
C16: C11 1.395, C15 1.391, H31 1.083
C17: C5 1.393, C18 1.392, H32 1.082
C18: C2 1.381, C17 1.392, H33 1.080

Angles: F1–C2–C3 119°, F1–C2–C18 119°, C3–C2–C18 122°, C2–C3–C4 118°, C3–C4–C5 121°, C4–C5–C6 121°, C4–C5–C17 119°, C6–C5–C17 120°, C5–C6–S7 113°, C6–S7–S8 103°, S7–S8–C9 103°, S8–C9–C10 109°, C9–C10–C11 114°, C10–C11–C12 120°, C10–C11–C16 121°, C12–C11–C16 118°, C11–C12–C13 121°, C12–C13–C14 120°, C13–C14–C15 120°, C14–C15–C16 120°, C11–C16–C15 121°, C5–C17–C18 121°, C2–C18–C17 118°